**Conformers of O=C(O)[C@H]1CSCO1, calculated (isolated molecules, atoms numbered as in the SMILES, hydrogens last, ±0.1 kcal/mol)**

{"conformer": "1", "shape": "O1-C2-O3-H9 -178°; O1-C2-C4-C5 53°; hydrogen bond O3-H···O8 1.92 Å", "relative_energy_kcal_per_mol": 0.00}
{"conformer": "2", "shape": "O1-C2-O3-H9 1°; O1-C2-C4-C5 -119°", "relative_energy_kcal_per_mol": 0.16}
{"conformer": "3", "shape": "O1-C2-O3-H9 -1°; O1-C2-C4-C5 54°", "relative_energy_kcal_per_mol": 0.54}
{"conformer": "4", "shape": "O1-C2-O3-H9 0°; O1-C2-C4-C5 -111°", "relative_energy_kcal_per_mol": 1.90}
{"conformer": "5", "shape": "O1-C2-O3-H9 -1°; O1-C2-C4-C5 19°", "relative_energy_kcal_per_mol": 2.13}